Computed conformers (gas phase, atoms numbered as in the SMILES, hydrogens last, from a machine-learned potential, ±0.1 kcal/mol)

ONc1nnco1:

conformer: shape, energy above the lowest (kcal/mol)
- 1: H8-O1-N2-C3 -120°; O1-N2-C3-N4 -129°, 0.00
- 2: H8-O1-N2-C3 -105°; O1-N2-C3-N4 31°, 1.83

C#CC[C@H]1O[C@@H]1CC#N:

- 1: C2-C3-C4-O5 -163°; O5-C6-C7-C8 -164°, 0.00
- 2: C2-C3-C4-O5 -162°; O5-C6-C7-C8 81°, 0.28
- 3: C2-C3-C4-O5 81°; O5-C6-C7-C8 -162°, 0.43
- 4: C2-C3-C4-O5 82°; O5-C6-C7-C8 81°, 1.28

CCCC=C=CC(C)=O:

- 1: C1-C2-C3-C4 -179°; C2-C3-C4-C5 -116°; C5-C6-C7-C8 -1°, 0.00
- 2: C1-C2-C3-C4 -179°; C2-C3-C4-C5 -117°; C5-C6-C7-C8 0°, 0.08
- 3: C1-C2-C3-C4 -65°; C2-C3-C4-C5 115°; C5-C6-C7-C8 -1°, 0.10
- 4: C1-C2-C3-C4 61°; C2-C3-C4-C5 111°; C5-C6-C7-C8 2°, 0.48